Computed effects of one substituent (isolated molecules, 298.15 K, machine-learned potential, ±0.6 kcal/mol)

**Bond dissociation enthalpy**

substituent: molecule | product | bond dissociation enthalpy (kcal/mol)
vinyl: C=CCC(=O)NCC(N)=O | [CH2]C=C + NC(=O)CN[C]=O | 75.0
4-cyanophenyl: N#Cc1ccc(CC(=O)NCC(N)=O)cc1 | [CH2]c1ccc(C#N)cc1 + NC(=O)CN[C]=O | 75.3
4-methylphenyl: Cc1ccc(CC(=O)NCC(N)=O)cc1 | [CH2]c1ccc(C)cc1 + NC(=O)CN[C]=O | 78.2
ethynyl: C#CCC(=O)NCC(N)=O | C#C[CH2] + NC(=O)CN[C]=O | 78.4
cyano: N#CCC(=O)NCC(N)=O | [CH2]C#N + NC(=O)CN[C]=O | 80.5
formyl: NC(=O)CNC(=O)CC=O | NC(=O)CN[C]=O + [CH2]C=O | 82.2
methylthio: CSCC(=O)NCC(N)=O | [CH2]SC + NC(=O)CN[C]=O | 82.6
dimethylamino: CN(C)CC(=O)NCC(N)=O | [CH2]N(C)C + NC(=O)CN[C]=O | 83.4
acetyl: CC(=O)CC(=O)NCC(N)=O | [CH2]C(C)=O + NC(=O)CN[C]=O | 84.3
nitro: NC(=O)CNC(=O)C[N+](=O)[O-] | NC(=O)CN[C]=O + [CH2][N+](=O)[O-] | 85.8
methoxycarbonyl: COC(=O)CC(=O)NCC(N)=O | [CH2]C(=O)OC + NC(=O)CN[C]=O | 86.0
nitrosooxy: NC(=O)CNC(=O)CON=O | NC(=O)CN[C]=O + [CH2]ON=O | 86.0
cyclopropyl: NC(=O)CNC(=O)CC1CC1 | NC(=O)CN[C]=O + [CH2]C1CC1 | 86.1
chloro: NC(=O)CNC(=O)CCl | NC(=O)CN[C]=O + [CH2]Cl | 86.4
bromo: NC(=O)CNC(=O)CBr | NC(=O)CN[C]=O + [CH2]Br | 87.4
acetoxy: CC(=O)OCC(=O)NCC(N)=O | [CH2]OC(C)=O + NC(=O)CN[C]=O | 87.5
methyl: CCC(=O)NCC(N)=O | [CH2]C + NC(=O)CN[C]=O | 88.7
H: CC(=O)NCC(N)=O | [CH3] + NC(=O)CN[C]=O | 89.8
hydroxymethyl: NC(=O)CNC(=O)CCO | NC(=O)CN[C]=O + [CH2]CO | 92.8
methylsulfonyl: CS(=O)(=O)CC(=O)NCC(N)=O | [CH2]S(C)(=O)=O + NC(=O)CN[C]=O | 93.2

substituent: molecule | product | bond dissociation enthalpy (kcal/mol)
carbamoyl: NC(=O)c1ccc2cccc(Br)c2c1 | NC(=O)c1[c]c2c(Br)cccc2cc1 + [H] | 111.2
tert-butyl: CC(C)(C)c1ccc2cccc(Br)c2c1 | CC(C)(C)c1[c]c2c(Br)cccc2cc1 + [H] | 111.9
dimethylamino: CN(C)c1ccc2cccc(Br)c2c1 | CN(C)c1[c]c2c(Br)cccc2cc1 + [H] | 112.3
acetyl: CC(=O)c1ccc2cccc(Br)c2c1 | CC(=O)c1[c]c2c(Br)cccc2cc1 + [H] | 112.3
methyl: Cc1ccc2cccc(Br)c2c1 | Cc1[c]c2c(Br)cccc2cc1 + [H] | 113.2
aminomethyl: NCc1ccc2cccc(Br)c2c1 | NCc1[c]c2c(Br)cccc2cc1 + [H] | 113.2
H: 1-bromonaphthalene (Brc1cccc2ccccc12) | Brc1cccc2ccc[c]c12 + [H] | 113.2
hydroxymethyl: OCc1ccc2cccc(Br)c2c1 | OCc1[c]c2c(Br)cccc2cc1 + [H] | 113.3
mercapto: Sc1ccc2cccc(Br)c2c1 | Sc1[c]c2c(Br)cccc2cc1 + [H] | 113.4
vinyl: C=Cc1ccc2cccc(Br)c2c1 | C=Cc1[c]c2c(Br)cccc2cc1 + [H] | 113.5
formyl: O=Cc1ccc2cccc(Br)c2c1 | O=Cc1[c]c2c(Br)cccc2cc1 + [H] | 114.0
amino: Nc1ccc2cccc(Br)c2c1 | Nc1[c]c2c(Br)cccc2cc1 + [H] | 114.1
methoxycarbonyl: COC(=O)c1ccc2cccc(Br)c2c1 | COC(=O)c1[c]c2c(Br)cccc2cc1 + [H] | 114.2
hydroxy: Oc1ccc2cccc(Br)c2c1 | Oc1[c]c2c(Br)cccc2cc1 + [H] | 114.3
bromo: Brc1ccc2cccc(Br)c2c1 | Brc1[c]c2c(Br)cccc2cc1 + [H] | 114.5
ethynyl: C#Cc1ccc2cccc(Br)c2c1 | C#Cc1[c]c2c(Br)cccc2cc1 + [H] | 114.5
trifluoromethyl: FC(F)(F)c1ccc2cccc(Br)c2c1 | FC(F)(F)c1[c]c2c(Br)cccc2cc1 + [H] | 114.8
methylsulfonyl: CS(=O)(=O)c1ccc2cccc(Br)c2c1 | CS(=O)(=O)c1[c]c2c(Br)cccc2cc1 + [H] | 114.9
chloro: Clc1ccc2cccc(Br)c2c1 | Clc1[c]c2c(Br)cccc2cc1 + [H] | 115.0
acetoxy: CC(=O)Oc1ccc2cccc(Br)c2c1 | CC(=O)Oc1[c]c2c(Br)cccc2cc1 + [H] | 115.5

**Deprotonation enthalpy**

substituent: molecule | product | deprotonation enthalpy (kcal/mol)
nitro: O=C(OC[N+](=O)[O-])C(O)O | O=C(O[CH-][N+](=O)[O-])C(O)O | 336.2
formyl: O=CCOC(=O)C(O)O | O=C[CH-]OC(=O)C(O)O | 338.7
acetyl: CC(=O)COC(=O)C(O)O | CC(=O)[CH-]OC(=O)C(O)O | 342.4
carboxy: O=C(O)COC(=O)C(O)O | O=C(O)[CH-]OC(=O)C(O)O | 350.5
methylsulfonyl: CS(=O)(=O)COC(=O)C(O)O | CS(=O)(=O)[CH-]OC(=O)C(O)O | 352.2
methoxycarbonyl: COC(=O)COC(=O)C(O)O | COC(=O)[CH-]OC(=O)C(O)O | 354.0
cyano: N#CCOC(=O)C(O)O | N#C[CH-]OC(=O)C(O)O | 356.2
carbamoyl: NC(=O)COC(=O)C(O)O | NC(=O)[CH-]OC(=O)C(O)O | 357.8